Calculated conformers (isolated molecules, atoms numbered as in the SMILES, hydrogens last, ±0.4 kJ/mol)

CC(C)(C)c1c[nH]c2cc(CN)ccc12

conformer,shape,energy above the lowest (kJ/mol)
1,C1-C2-C5-C6 -119°; C9-C10-C11-N12 -101°; C10-C11-N12-H30 -60°,0.00
2,C1-C2-C5-C6 1°; C9-C10-C11-N12 29°; C10-C11-N12-H30 -176°,0.07
3,C1-C2-C5-C6 1°; C9-C10-C11-N12 -91°; C10-C11-N12-H30 57°,0.19
4,C1-C2-C5-C6 -176°; C9-C10-C11-N12 29°; C10-C11-N12-H30 -176°,12.13

O=C(C[C@H]1CCCSC1)[C@H]1CC[C@H]2CCNC[C@H]21

conformer,shape,energy above the lowest (kJ/mol)
1,O1-C2-C3-C4 95°; C2-C3-C4-C5 173°; O1-C2-C10-C11 -18°,0.00
2,O1-C2-C3-C4 -87°; C2-C3-C4-C5 67°; O1-C2-C10-C11 -35°,8.66
3,O1-C2-C3-C4 -115°; C2-C3-C4-C5 60°; O1-C2-C10-C11 -48°,9.74
4,O1-C2-C3-C4 -103°; C2-C3-C4-C5 61°; O1-C2-C10-C11 -158°,11.08
5,O1-C2-C3-C4 2°; C2-C3-C4-C5 69°; O1-C2-C10-C11 -22°,18.42

O=C(C[C@H]1CCCSC1)[C@@H]1CC[C@H]2CCNC[C@H]21

conformer,shape,energy above the lowest (kJ/mol)
1,O1-C2-C3-C4 -142°; C2-C3-C4-C5 64°; O1-C2-C10-C11 2°; C3 on C4 equatorial; C12 on C13 axial; C10 on C18 equatorial,0.00
2,O1-C2-C3-C4 1°; C2-C3-C4-C5 164°; O1-C2-C10-C11 14°,13.16
3,O1-C2-C3-C4 -120°; C2-C3-C4-C5 57°; O1-C2-C10-C11 6°,14.66
4,O1-C2-C3-C4 20°; C2-C3-C4-C5 66°; O1-C2-C10-C11 20°,15.31
5,O1-C2-C3-C4 114°; C2-C3-C4-C5 176°; O1-C2-C10-C11 54°,15.90

COC(=O)[C@H]1N[C@@H]1CF

conformer,shape,energy above the lowest (kJ/mol)
1,C1-O2-C3-O4 -1°; O2-C3-C5-N6 158°; N6-C7-C8-F9 -154°,0.00
2,C1-O2-C3-O4 0°; O2-C3-C5-N6 159°; N6-C7-C8-F9 -49°,5.61
3,C1-O2-C3-O4 2°; O2-C3-C5-N6 -25°; N6-C7-C8-F9 -156°,8.09
4,C1-O2-C3-O4 1°; O2-C3-C5-N6 -23°; N6-C7-C8-F9 88°,8.45
5,C1-O2-C3-O4 0°; O2-C3-C5-N6 136°; N6-C7-C8-F9 -39°,14.47